## Calculated reaction enthalpies from bond strengths (gas phase, 298.15 K, bond dissociation enthalpies in kJ/mol, ±3 kJ/mol)

CC(=O)Nc1ccc(C(F)(F)F)o1 + chloromethane, CCl → methane, C + O=C(CCl)Nc1ccc(C(F)(F)F)o1; broken H-C in CC(=O)Nc1ccc(C(F)(F)F)o1 409, C-Cl in chloromethane, CCl 350; formed H-C in methane, C 438, C-Cl in O=C(CCl)Nc1ccc(C(F)(F)F)o1 330; ΔH 759 - 768 = -9 kJ/mol